Computed conformers (isolated molecules, atoms numbered as in the SMILES, hydrogens last, ±0.4 kJ/mol)

**NCN([C@H](N)O)S(=O)(=O)[C@H]1SCCC[C@@H]1C(=O)Nc1ccccc1**

conformer: shape | energy above the lowest (kJ/mol)
1: H25-N1-C2-N3 165°; N1-C2-N3-C4 -70°; C2-N3-C4-N5 -171°; N3-C4-N5-H30 161°; N3-C4-O6-H32 -32°; S7 on C10 equatorial; C16 on C15 equatorial; hydrogen bond O6-H···N1 1.93 Å | 0.00
2: H25-N1-C2-N3 90°; N1-C2-N3-C4 -57°; C2-N3-C4-N5 -24°; N3-C4-N5-H30 -78°; N3-C4-O6-H32 -55°; S7 on C10 axial; C16 on C15 axial; hydrogen bond O6-H···O8 1.92 Å | 9.61
3: H25-N1-C2-N3 -135°; N1-C2-N3-C4 -89°; C2-N3-C4-N5 48°; N3-C4-N5-H30 -176°; N3-C4-O6-H32 -72° | 11.13
4: H25-N1-C2-N3 -70°; N1-C2-N3-C4 -94°; C2-N3-C4-N5 52°; N3-C4-N5-H30 78°; N3-C4-O6-H32 -71°; S7 on C10 equatorial; C16 on C15 equatorial; hydrogen bond N1-H···O17 2.13 Å | 12.81

**NCN([C@H](N)O)S(=O)(=O)[C@@H]1SCCC[C@H]1C(=O)Nc1ccccc1**

1: H25-N1-C2-N3 -74°; N1-C2-N3-C4 -80°; C2-N3-C4-N5 30°; N3-C4-N5-H30 35°; N3-C4-O6-H32 91°; hydrogen bond N1-H···O8 2.29 Å; hydrogen bond N5-H···N1 2.16 Å; hydrogen bond N18-H···O6 2.19 Å | 0.00
2: H25-N1-C2-N3 -170°; N1-C2-N3-C4 62°; C2-N3-C4-N5 123°; N3-C4-N5-H30 -179°; N3-C4-O6-H32 -52°; hydrogen bond O6-H···N1 1.95 Å; hydrogen bond N18-H···N5 2.19 Å | 1.58
3: H25-N1-C2-N3 49°; N1-C2-N3-C4 -91°; C2-N3-C4-N5 40°; N3-C4-N5-H30 -85°; N3-C4-O6-H32 -59°; S7 on C10 axial; C16 on C15 axial; hydrogen bond O6-H···O9 2.15 Å | 4.74
4: H25-N1-C2-N3 -61°; N1-C2-N3-C4 -63°; C2-N3-C4-N5 -34°; N3-C4-N5-H30 -68°; N3-C4-O6-H32 -80°; hydrogen bond O6-H···O9 2.15 Å; hydrogen bond N18-H···O9 2.02 Å | 5.15
5: H25-N1-C2-N3 -52°; N1-C2-N3-C4 87°; C2-N3-C4-N5 75°; N3-C4-N5-H30 172°; N3-C4-O6-H32 93°; hydrogen bond N5-H···O17 2.03 Å | 16.16

**CS(=O)(=O)[C@]1(C#N)c2c(ncc(Br)c2OC(F)(F)F)O[C@H]1N**

1: C1-S2-C5-C6 -62°; C12-C14-O15-C16 -96°; C14-O15-C16-F17 62°; O20-C21-N22-H28 58° | 0.00
2: C1-S2-C5-C6 53°; C12-C14-O15-C16 -88°; C14-O15-C16-F17 -37°; O20-C21-N22-H28 57° | 0.15
3: C1-S2-C5-C6 55°; C12-C14-O15-C16 -87°; C14-O15-C16-F17 -34°; O20-C21-N22-H28 57° | 0.18
4: C1-S2-C5-C6 56°; C12-C14-O15-C16 -89°; C14-O15-C16-F17 -154°; O20-C21-N22-H28 -177° | 6.74

**CS(=O)(=O)[C@]1(C#N)c2c(ncc(Br)c2OC(F)(F)F)O[C@@H]1N**

1: C1-S2-C5-C6 -41°; C12-C14-O15-C16 66°; C14-O15-C16-F17 130°; O20-C21-N22-H28 75°; hydrogen bond N22-H···O4 2.19 Å | 0.00
2: C1-S2-C5-C6 -41°; C12-C14-O15-C16 -74°; C14-O15-C16-F17 -1°; O20-C21-N22-H28 -47°; hydrogen bond N22-H···O4 2.20 Å | 2.02
3: C1-S2-C5-C6 -67°; C12-C14-O15-C16 -95°; C14-O15-C16-F17 -177°; O20-C21-N22-H28 56°; hydrogen bond N22-H···O3 2.29 Å | 12.36
4: C1-S2-C5-C6 159°; C12-C14-O15-C16 -94°; C14-O15-C16-F17 -58°; O20-C21-N22-H28 165°; hydrogen bond N22-H···O4 2.23 Å | 18.31

**O=C[C@H](/C=C/Oc1ccccc1)CC(=O)O**

1: O1-C2-C3-C4 125°; C2-C3-C4-C5 120°; C4-C5-O6-C7 -1°; C5-O6-C7-C8 -90°; C2-C3-C13-C14 -164° | 0.00
2: O1-C2-C3-C4 112°; C2-C3-C4-C5 -36°; C4-C5-O6-C7 -154°; C5-O6-C7-C8 -155°; C2-C3-C13-C14 -65° | 1.97
3: O1-C2-C3-C4 151°; C2-C3-C4-C5 111°; C4-C5-O6-C7 -151°; C5-O6-C7-C8 -155°; C2-C3-C13-C14 64° | 2.18
4: O1-C2-C3-C4 147°; C2-C3-C4-C5 -31°; C4-C5-O6-C7 149°; C5-O6-C7-C8 -23°; C2-C3-C13-C14 65° | 2.67
5: O1-C2-C3-C4 119°; C2-C3-C4-C5 -115°; C4-C5-O6-C7 -150°; C5-O6-C7-C8 -155°; C2-C3-C13-C14 -66° | 3.42

**O=C[C@H](/C=C\Oc1ccccc1)CC(=O)O**

1: O1-C2-C3-C4 113°; C2-C3-C4-C5 97°; C4-C5-O6-C7 152°; C5-O6-C7-C8 -32°; C2-C3-C13-C14 -65° | 0.00
2: O1-C2-C3-C4 145°; C2-C3-C4-C5 -49°; C4-C5-O6-C7 -153°; C5-O6-C7-C8 26°; C2-C3-C13-C14 -166° | 1.83
3: O1-C2-C3-C4 145°; C2-C3-C4-C5 -50°; C4-C5-O6-C7 -145°; C5-O6-C7-C8 26°; C2-C3-C13-C14 -167° | 1.92
4: O1-C2-C3-C4 138°; C2-C3-C4-C5 -42°; C4-C5-O6-C7 151°; C5-O6-C7-C8 -25°; C2-C3-C13-C14 -68° | 2.45
5: O1-C2-C3-C4 131°; C2-C3-C4-C5 -32°; C4-C5-O6-C7 -143°; C5-O6-C7-C8 -145°; C2-C3-C13-C14 75°; hydrogen bond O16-H···O1 1.85 Å | 4.89